Isomers, calculated (isolated molecules, 298.15 K):

C15H15N (±0.3 kcal/mol):

isomer                     enthalpy above the lowest of these (kcal/mol)
Nc1ccc(/C=C/Cc2ccccc2)cc1  0.0
Nc1ccc(/C=C\Cc2ccccc2)cc1  1.5

C12H19F3N2O3S2 (±0.3 kcal/mol):

isomer                                                           enthalpy above the lowest of these (kcal/mol)
CC(=O)[C@@]12CCNC[C@@H]1[C@@](N)(C(F)(F)F)[C@@H](S(C)(=O)=O)SC2  0.0
CC(=O)[C@@]12CCNC[C@@H]1[C@](N)(C(F)(F)F)[C@H](S(C)(=O)=O)SC2    2.5
CC(=O)[C@@]12CCNC[C@@H]1[C@@](N)(C(F)(F)F)[C@H](S(C)(=O)=O)SC2   3.4
CC(=O)[C@@]12CCNC[C@H]1[C@@](N)(C(F)(F)F)[C@@H](S(C)(=O)=O)SC2   5.3

C15H10N4O3 (±0.3 kcal/mol):

isomer                                        enthalpy above the lowest of these (kcal/mol)
O=[N+]([O-])/C(=C/c1ccc2cccnc2n1)c1cncc(O)c1  0.0
O=[N+]([O-])/C(=C\c1ccc2cccnc2n1)c1cncc(O)c1  1.6

C5H6N2O (±0.18 kcal/mol):

isomer                    enthalpy above the lowest of these (kcal/mol)
N#C[C@@H]1C[C@H]1C(N)=O   0.0
N#C[C@@H]1C[C@@H]1C(N)=O  3.1

C10H14BF2N3O7 (±0.3 kcal/mol):

isomer                                                                enthalpy above the lowest of these (kcal/mol)
N[C@@]12O[C@H](O)C[C@@H]1[C@](B(O)O)(C(=O)C=O)[C@@H](/C=N\O)N2C(F)F   0.0
N[C@@]12O[C@@H](O)C[C@H]1[C@@](B(O)O)(C(=O)C=O)[C@H](/C=N\O)N2C(F)F   15.8
N[C@@]12O[C@@H](O)C[C@H]1[C@@](B(O)O)(C(=O)C=O)[C@@H](/C=N\O)N2C(F)F  17.7

C9H10N2O4S2 (±0.3 kcal/mol):

isomer                                  enthalpy above the lowest of these (kcal/mol)
COC(=O)[C@@]1(SC)S[C@H]1NC(=O)c1ncco1   0.0
COC(=O)[C@@]1(SC)S[C@@H]1NC(=O)c1ncco1  0.4

C13H14N4 (±0.3 kcal/mol):

isomer                              enthalpy above the lowest of these (kcal/mol)
C#Cc1cnc(/C=N/[C@@]2(C=C)CCCN2)cn1  0.0
C#Cc1cnc(/C=N\[C@@]2(C=C)CCCN2)cn1  8.9

C6H10O7S (±0.6 kcal/mol):

isomer                                 enthalpy above the lowest of these (kcal/mol)
CS(=O)(=O)COC(=O)OCCC(=O)O             0.0
CC(=O)O[C@@H]1CO[C@@H](OS(=O)(=O)O)C1  4.1
CC(=O)O[C@@H](O)C(=O)OCS(C)(=O)=O      9.4
CC(=O)OCOC(=O)[C@@H](O)S(C)(=O)=O      11.8
COC(=O)COC(=O)OCS(C)(=O)=O             15.4
COC(=O)COC(=O)[C@@H](O)S(C)(=O)=O      17.1
COC(=O)[C@@H](O)C(=O)OCS(C)(=O)=O      18.3